Geometry and vibrations, calculated (isolated molecules, Å, at the energy minimum)

N#C[C@@H]1CO[C@H](C#N)C1, C6H6N2O

Vibrational wavenumbers, cm⁻¹: 21, 137, 162, 189, 236, 308, 456, 520, 537, 555, 581, 752, 801, 871, 958, 980, 1014, 1058, 1086, 1102, 1126, 1211, 1254, 1298, 1313, 1325, 1345, 1371, 1405, 1507, 1525, 2288, 2298, 3032, 3094, 3101, 3118, 3157, 3160
Zero-point energy: 71.8 kcal/mol
Entropy at 298.15 K (vibrations below 60 cm^-1 counted as 60): 372.0 J/(mol K)
Rotational constants (GHz): 3.029, 1.129, 0.999

15
C6H6N2O
H -0.19 0.82 -2.25
C 0.53 0.14 2.18
C -0.08 0.14 -1.40
C -0.17 0.56 0.98
H 1.69 0.23 -0.12
N 1.09 -0.21 3.14
C 0.54 -1.11 -1.90
H -0.70 1.49 1.19
O -1.37 -0.12 -0.88
H -2.14 -0.44 0.97
H 0.96 1.80 -0.43
H -0.76 -1.49 0.55
C -1.18 -0.48 0.47
C 0.75 0.75 -0.25
N 1.03 -2.09 -2.26

CC(C)(C)c1cnc(CNc2nnc[nH]2)cn1, C11H16N6

Vibrational wavenumbers, cm⁻¹: 19, 44, 56, 78, 94, 151, 159, 213, 227, 258, 279, 304, 314, 328, 338, 355, 366, 414, 421, 475, 500, 537, 587, 641, 649, 662, 696, 724, 747, 765, 817, 820, 850, 880, 936, 951, 959, 960, 967, 968, 980, 1026, 1028, 1050, 1054, 1058, 1117, 1139, 1167, 1184, 1245, 1247, 1252, 1274, 1279, 1329, 1340, 1371, 1384, 1394, 1396, 1402, 1429, 1444, 1483, 1485, 1496, 1497, 1503, 1507, 1514, 1519, 1535, 1564, 1577, 1628, 1640, 3024, 3029, 3032, 3035, 3105, 3108, 3108, 3113, 3114, 3130, 3133, 3169, 3208, 3277, 3481, 3601
Zero-point energy: 172.6 kcal/mol
Entropy at 298.15 K (vibrations below 60 cm^-1 counted as 60): 523.4 J/(mol K)
Rotational constants (GHz): 1.200, 0.212, 0.193

33
C11H16N6
C 0.21 -0.27 3.02
N 1.70 -0.84 -0.39
N -0.32 0.64 0.82
H 2.10 -1.56 1.49
C -3.82 0.96 3.08
N -3.13 -0.68 4.31
H 1.72 -2.08 -2.68
H 2.79 1.51 -2.43
H -0.87 -1.69 4.09
C 2.65 0.49 -2.81
H -4.41 1.75 2.65
H 0.51 0.98 -4.40
H -0.73 1.37 -1.06
H -0.78 0.66 -3.25
N -4.18 0.19 4.06
C -0.09 0.71 -0.49
N -0.99 -1.06 3.32
C 0.26 0.98 -3.34
C -2.19 -0.39 3.45
N -2.56 0.64 2.65
H 0.35 2.00 -2.97
C 0.46 -0.17 1.54
H 0.02 -1.74 -3.05
H -2.01 1.00 1.87
C 1.47 -0.90 0.91
H 1.06 -0.76 3.49
C 1.20 0.03 -2.61
H 1.27 -1.38 -4.24
C 1.04 -1.39 -3.18
H 0.13 0.74 3.44
H 2.89 0.49 -3.87
H 3.34 -0.17 -2.30
C 0.92 -0.03 -1.12